Tautomers (calculated, gas phase, 298.15 K, from a machine-learned potential, ±0.5 kcal/mol):

tautomer A: tautomer B, ΔH (A to B) (kcal/mol), ΔG (A to B) (kcal/mol)
- COc1ccc2c(S)c[nH]c2c1: COc1ccc2c(c1)=NCC=2S, 20.6, 20.4
- COc1ccc2c(S)c[nH]c2c1: COc1ccc2c(c1)NCC2=S, 5.9, 6.4